# Proton affinities (computed, isolated molecules, 298.15 K, ±0.02 eV)

## CS(=O)(=O)Oc1ccc(CN)o1

| ion formed | atom | proton affinity (eV) |
| --- | --- | --- |
| CS(=O)(=O)Oc1ccc(C[NH3+])o1 | N | 9.518 |
| CS(=O)(=[OH+])Oc1ccc(CN)o1 | O | 8.102 |
| CS(=O)(=O)[OH+]c1ccc(CN)o1 | O | 7.515 |

## C[Si](C)(C)CN=C=N

| ion formed | atom | proton affinity (eV) |
| --- | --- | --- |
| C[Si](C)(C)CN=C=[NH2+] | N | 9.436 |
| C[Si](C)(C)C[NH+]=C=N | N | 9.024 |